Electron affinities of radicals, calculated (gas phase, 298.15 K, from a machine-learned potential, ±2 kJ/mol):

radical: anion | electron affinity (kJ/mol)
[CH2]S(=O)(=O)c1c[nH]c(CO)n1: [CH2-]S(=O)(=O)c1c[nH]c(CO)n1 | 218
CS(=O)(=O)C1=C[N]C(CO)=N1: CS(=O)(=O)c1c[n-]c(CO)n1 | 365
[O]S(=O)(=O)OCF: O=S(=O)([O-])OCF | 492